## Acidities of N#CC1CCCC(C#N)N1 (computed, gas phase, 298.15 K, from a machine-learned potential, ±0.5 kcal/mol)

{"ion_formed": "N#CC1CCCC(C#N)[N-]1", "atom": "N", "deprotonation_enthalpy_kcal_per_mol": 359.9}
{"ion_formed": "N#C[C-]1CCCC(C#N)N1", "atom": "C", "deprotonation_enthalpy_kcal_per_mol": 364.2}